Calculated proton affinities (isolated molecules, 298.15 K, machine-learned potential, ±2 kJ/mol)

**C=C(O)CCC(C)=O**

| ion formed | atom | proton affinity (kJ/mol) |
| --- | --- | --- |
| C=C(O)CCC(C)=[OH+] | O | 872.6 |

**C=CC=C(CC(=O)O)C(=O)C(F)(F)F**

| ion formed | atom | proton affinity (kJ/mol) |
| --- | --- | --- |
| C=CC=C(CC(O)=[OH+])C(=O)C(F)(F)F | O | 845.9 |

**C=C(C=CC1CCC1)Oc1ccccc1**

| ion formed | atom | proton affinity (kJ/mol) |
| --- | --- | --- |
| C=C(C=CC1CCC1)[OH+]c1ccccc1 | O | 796.1 |

**CC(C)(CN)C[N+](=O)[O-]**

| ion formed | atom | proton affinity (kJ/mol) |
| --- | --- | --- |
| CC(C)(C[NH3+])C[N+](=O)[O-] | N | 921.4 |

**CSC=CC(C)O**

| ion formed | atom | proton affinity (kJ/mol) |
| --- | --- | --- |
| C[SH+]C=CC(C)O | S | 848.6 |

**C(#Cc1ccc[nH]1)COC1CCNCCCS1**

| ion formed | atom | proton affinity (kJ/mol) |
| --- | --- | --- |
| C(#Cc1ccc[nH]1)COC1CC[NH2+]CCCS1 | N | 992.4 |
| C(#Cc1ccc[nH]1)COC1CCNCCC[SH+]1 | S | 926.3 |